**Calculated conformers (isolated molecules, atoms numbered as in the SMILES, hydrogens last, from a machine-learned potential, ±0.4 kJ/mol)**

CC(C)CNCC(=O)O:

conformer	shape	ΔE (kJ/mol)
1	C1-C2-C4-N5 175°; C2-C4-N5-C6 -174°; C4-N5-C6-C7 87°; N5-C6-C7-O8 -163°; C6-C7-O9-H22 -3°; hydrogen bond O9-H···N5 1.93 Å	0.0
2	C1-C2-C4-N5 62°; C2-C4-N5-C6 177°; C4-N5-C6-C7 -71°; N5-C6-C7-O8 -16°; C6-C7-O9-H22 177°	0.7
3	C1-C2-C4-N5 173°; C2-C4-N5-C6 179°; C4-N5-C6-C7 -71°; N5-C6-C7-O8 -15°; C6-C7-O9-H22 177°	1.0
4	C1-C2-C4-N5 63°; C2-C4-N5-C6 175°; C4-N5-C6-C7 -86°; N5-C6-C7-O8 163°; C6-C7-O9-H22 3°; hydrogen bond O9-H···N5 1.93 Å	1.4
5	C1-C2-C4-N5 62°; C2-C4-N5-C6 179°; C4-N5-C6-C7 -163°; N5-C6-C7-O8 20°; C6-C7-O9-H22 -177°	3.9

CC(C)CNCC(N)=O:

conformer	shape	ΔE (kJ/mol)
1	C1-C2-C4-N5 -62°; C2-C4-N5-C6 -177°; C4-N5-C6-C7 83°; N5-C6-C7-N8 20°; C6-C7-N8-H22 176°	0.0
2	C1-C2-C4-N5 -176°; C2-C4-N5-C6 179°; C4-N5-C6-C7 -169°; N5-C6-C7-N8 18°; C6-C7-N8-H22 5°	2.8
3	C1-C2-C4-N5 56°; C2-C4-N5-C6 57°; C4-N5-C6-C7 163°; N5-C6-C7-N8 -17°; C6-C7-N8-H22 -175°	3.2
4	C1-C2-C4-N5 -166°; C2-C4-N5-C6 77°; C4-N5-C6-C7 -100°; N5-C6-C7-N8 -24°; C6-C7-N8-H22 178°	4.7
5	C1-C2-C4-N5 -65°; C2-C4-N5-C6 176°; C4-N5-C6-C7 -171°; N5-C6-C7-N8 18°; C6-C7-N8-H22 5°	5.1

CC(C)CNCCO:

conformer	shape	ΔE (kJ/mol)
1	C1-C2-C4-N5 -177°; C2-C4-N5-C6 177°; C4-N5-C6-C7 -173°; N5-C6-C7-O8 57°; C6-C7-O8-H23 -39°; hydrogen bond O8-H···N5 2.25 Å	0.0
2	C1-C2-C4-N5 64°; C2-C4-N5-C6 -177°; C4-N5-C6-C7 173°; N5-C6-C7-O8 -58°; C6-C7-O8-H23 39°; hydrogen bond O8-H···N5 2.25 Å	2.2
3	C1-C2-C4-N5 179°; C2-C4-N5-C6 74°; C4-N5-C6-C7 -173°; N5-C6-C7-O8 57°; C6-C7-O8-H23 -40°; hydrogen bond O8-H···N5 2.24 Å	2.4
4	C1-C2-C4-N5 174°; C2-C4-N5-C6 -179°; C4-N5-C6-C7 175°; N5-C6-C7-O8 -64°; C6-C7-O8-H23 171°	5.6
5	C1-C2-C4-N5 174°; C2-C4-N5-C6 -179°; C4-N5-C6-C7 171°; N5-C6-C7-O8 -62°; C6-C7-O8-H23 -70°	6.8

CC(C)CNCN:

conformer	shape	ΔE (kJ/mol)
1	C1-C2-C4-N5 62°; C2-C4-N5-C6 176°; C4-N5-C6-N7 -78°; N5-C6-N7-H20 -48°	0.0
2	C1-C2-C4-N5 174°; C2-C4-N5-C6 178°; C4-N5-C6-N7 176°; N5-C6-N7-H20 65°	0.9
3	C1-C2-C4-N5 61°; C2-C4-N5-C6 172°; C4-N5-C6-N7 65°; N5-C6-N7-H20 162°	1.4
4	C1-C2-C4-N5 -65°; C2-C4-N5-C6 171°; C4-N5-C6-N7 -80°; N5-C6-N7-H20 -48°	1.8
5	C1-C2-C4-N5 -62°; C2-C4-N5-C6 -82°; C4-N5-C6-N7 179°; N5-C6-N7-H20 -51°	2.5

CC(C)CNCN(C)C:

conformer	shape	ΔE (kJ/mol)
1	C1-C2-C4-N5 -177°; C2-C4-N5-C6 177°; C4-N5-C6-N7 178°; N5-C6-N7-C8 -169°	0.0
2	C1-C2-C4-N5 60°; C2-C4-N5-C6 171°; C4-N5-C6-N7 -76°; N5-C6-N7-C8 171°	0.2
3	C1-C2-C4-N5 179°; C2-C4-N5-C6 57°; C4-N5-C6-N7 67°; N5-C6-N7-C8 66°	1.3
4	C1-C2-C4-N5 -176°; C2-C4-N5-C6 78°; C4-N5-C6-N7 -90°; N5-C6-N7-C8 -68°	1.5
5	C1-C2-C4-N5 -60°; C2-C4-N5-C6 -176°; C4-N5-C6-N7 -178°; N5-C6-N7-C8 -69°	1.7

CC(C)CNCS:

conformer	shape	ΔE (kJ/mol)
1	C1-C2-C4-N5 64°; C2-C4-N5-C6 -175°; C4-N5-C6-S7 -64°; N5-C6-S7-H20 75°	0.0
2	C1-C2-C4-N5 176°; C2-C4-N5-C6 -173°; C4-N5-C6-S7 -65°; N5-C6-S7-H20 74°	0.3
3	C1-C2-C4-N5 63°; C2-C4-N5-C6 -180°; C4-N5-C6-S7 -62°; N5-C6-S7-H20 -77°	1.4
4	C1-C2-C4-N5 175°; C2-C4-N5-C6 -177°; C4-N5-C6-S7 -62°; N5-C6-S7-H20 -76°	1.7
5	C1-C2-C4-N5 61°; C2-C4-N5-C6 180°; C4-N5-C6-S7 -175°; N5-C6-S7-H20 -59°	6.8